Conformers (computed, gas phase, atoms numbered as in the SMILES, hydrogens last, from a machine-learned potential, ±0.1 kcal/mol)

FC(F)(F)O[C@H]1CC[C@H](Cl)CC1:

conformer: shape, relative energy (kcal/mol)
- 1: F1-C2-O5-C6 -178°; C2-O5-C6-C7 102°; O5 on C6 axial; Cl10 on C9 axial, 0.00
- 2: F1-C2-O5-C6 63°; C2-O5-C6-C7 100°, 6.22
- 3: F1-C2-O5-C6 64°; C2-O5-C6-C7 101°, 6.55
- 4: F1-C2-O5-C6 -177°; C2-O5-C6-C7 103°, 6.64
- 5: F1-C2-O5-C6 61°; C2-O5-C6-C7 -95°; O5 on C6 axial; Cl10 on C9 axial, 6.91

FC(F)(F)O[C@H]1CC[C@H](c2cccs2)CC1:

- 1: F1-C2-O5-C6 -178°; C2-O5-C6-C7 102°; C8-C9-C10-C11 116°; O5 on C6 equatorial; C10 on C9 equatorial, 0.00
- 2: F1-C2-O5-C6 78°; C2-O5-C6-C7 172°; C8-C9-C10-C11 -62°; O5 on C6 equatorial; C10 on C9 equatorial, 1.31
- 3: F1-C2-O5-C6 -167°; C2-O5-C6-C7 -42°; C8-C9-C10-C11 118°; O5 on C6 equatorial; C10 on C9 equatorial, 2.82
- 4: F1-C2-O5-C6 177°; C2-O5-C6-C7 137°; C8-C9-C10-C11 109°, 5.86
- 5: F1-C2-O5-C6 -57°; C2-O5-C6-C7 100°; C8-C9-C10-C11 119°, 6.00

FC(F)(F)O[C@H]1CC[C@@H](c2ccncc2)CC1:

- 1: F1-C2-O5-C6 -178°; C2-O5-C6-C7 102°; C8-C9-C10-C11 63°; O5 on C6 axial; C10 on C9 equatorial, 0.00
- 2: F1-C2-O5-C6 41°; C2-O5-C6-C7 67°; C8-C9-C10-C11 63°; O5 on C6 axial; C10 on C9 equatorial, 0.62
- 3: F1-C2-O5-C6 -57°; C2-O5-C6-C7 105°; C8-C9-C10-C11 -108°, 6.42
- 4: F1-C2-O5-C6 -177°; C2-O5-C6-C7 100°; C8-C9-C10-C11 -111°, 6.51
- 5: F1-C2-O5-C6 57°; C2-O5-C6-C7 -29°; C8-C9-C10-C11 62°; O5 on C6 axial; C10 on C9 equatorial, 6.73

FC(F)(F)c1ccc([C@H]2CC[C@@H](S)CC2)cc1:

- 1: F1-C2-C5-C6 152°; C7-C8-C9-C10 119°; C11-C12-S13-H26 -174°; C8 on C9 equatorial; S13 on C12 axial, 0.00
- 2: F1-C2-C5-C6 90°; C7-C8-C9-C10 117°; C11-C12-S13-H26 65°; C8 on C9 equatorial; S13 on C12 axial, 0.34
- 3: F1-C2-C5-C6 -104°; C7-C8-C9-C10 -69°; C11-C12-S13-H26 -66°, 5.68
- 4: F1-C2-C5-C6 65°; C7-C8-C9-C10 108°; C11-C12-S13-H26 -64°, 6.13
- 5: F1-C2-C5-C6 -30°; C7-C8-C9-C10 -63°; C11-C12-S13-H26 170°, 6.26

FC(F)(F)c1ccc([C@H]2CC[C@H](S)CC2)cc1:

- 1: F1-C2-C5-C6 150°; C7-C8-C9-C10 118°; C11-C12-S13-H26 -63°; C8 on C9 equatorial; S13 on C12 equatorial, 0.00
- 2: F1-C2-C5-C6 -90°; C7-C8-C9-C10 118°; C11-C12-S13-H26 180°; C8 on C9 equatorial; S13 on C12 equatorial, 0.17
- 3: F1-C2-C5-C6 -30°; C7-C8-C9-C10 126°; C11-C12-S13-H26 65°, 6.72
- 4: F1-C2-C5-C6 -159°; C7-C8-C9-C10 -55°; C11-C12-S13-H26 180°, 6.87
- 5: F1-C2-C5-C6 -150°; C7-C8-C9-C10 109°; C11-C12-S13-H26 -66°, 7.35

(4-(trifluoromethyl)phenyl)cyclohexane, FC(F)(F)c1ccc(C2CCCCC2)cc1:

- 1: F1-C2-C5-C6 151°; C7-C8-C9-C10 118°; C8 on C9 equatorial, 0.00
- 2: F1-C2-C5-C6 -91°; C7-C8-C9-C10 112°, 6.14
- 3: F1-C2-C5-C6 -31°; C7-C8-C9-C10 56°, 6.86